# Calculated bond lengths and angles of C#Cc1[nH]c(C#N)c2c1S[C@H](Cc1ncn[nH]1)[C@H]2N(C)C (isolated molecules, atoms numbered as in the SMILES, hydrogens last)

| bond | length (Å) |
| --- | --- |
| C1#C2 | 1.207 |
| C2-C3 | 1.412 |
| C3:N4 | 1.376 |
| N4:C5 | 1.373 |
| C5-C6 | 1.416 |
| C6#N7 | 1.160 |
| C5:C8 | 1.382 |
| C8:C9 | 1.405 |
| C9-S10 | 1.741 |
| S10-C11 | 1.848 |
| C11-C12 | 1.536 |
| C12-C13 | 1.489 |
| C13:N14 | 1.323 |
| N14:C15 | 1.360 |
| C15:N16 | 1.320 |
| N16:N17 | 1.352 |
| C11-C18 | 1.553 |
| C18-N19 | 1.461 |
| N19-C20 | 1.455 |
| N19-C21 | 1.455 |
| C9:C3 | 1.383 |
| N17:C13 | 1.344 |
| C18-C8 | 1.505 |

| angle | value (degrees) |
| --- | --- |
| C1-C2-C3 | 179.3 |
| C2-C3-N4 | 122.5 |
| C2-C3-C9 | 131.2 |
| N4-C3-C9 | 106.3 |
| C3-N4-C5 | 110.1 |
| N4-C5-C6 | 121.2 |
| N4-C5-C8 | 107.9 |
| C6-C5-C8 | 130.9 |
| C5-C6-N7 | 179.7 |
| C5-C8-C9 | 106.7 |
| C5-C8-C18 | 137.9 |
| C9-C8-C18 | 115.4 |
| C8-C9-S10 | 114.3 |
| C8-C9-C3 | 109.0 |